Calculated positions (Å), relaxed molecules. Atoms in the order of the SMILES, hydrogens last

C#CCC(=O)C(=O)c1cccs1

Angles: C1–C2–C3 180°, C2–C3–C4 113°, C3–C4–O5 124°, C3–C4–C6 113°, O5–C4–C6 122°, C4–C6–O7 118°, C4–C6–C8 120°, O7–C6–C8 122°, C6–C8–C9 131°, C6–C8–S12 117°, C9–C8–S12 112°, C8–C9–C10 112°, C9–C10–C11 112°, C10–C11–S12 113°, C8–S12–C11 91°

Positions:
C1 3.488 1.283 2.781
C2 2.658 0.501 2.397
C3 1.652 -0.440 1.930
C4 0.824 0.102 0.780
O5 0.976 1.192 0.292
C6 -0.251 -0.882 0.280
O7 -0.335 -1.961 0.839
C8 -1.123 -0.510 -0.828
C9 -1.189 0.641 -1.587
C10 -2.196 0.573 -2.575
C11 -2.871 -0.621 -2.544
S12 -2.297 -1.667 -1.331
H13 4.220 1.974 3.117
H14 0.969 -0.721 2.733
H15 2.107 -1.378 1.603
H16 -0.537 1.482 -1.428
H17 -2.414 1.364 -3.274
H18 -3.679 -0.933 -3.184

COCCC(=N)OCc1ccccc1

Angles: C1–O2–C3 112°, O2–C3–C4 109°, C3–C4–C5 114°, C4–C5–N6 128°, C4–C5–O7 110°, N6–C5–O7 122°, C5–O7–C8 116°, O7–C8–C9 111°, C8–C9–C10 121°, C8–C9–C14 120°, C10–C9–C14 119°, C9–C10–C11 120°, C10–C11–C12 120°, C11–C12–C13 120°, C12–C13–C14 120°, C9–C14–C13 121°

Positions:
C1 0.393 0.918 -4.591
O2 0.049 0.884 -3.223
C3 0.535 2.020 -2.538
C4 0.111 1.952 -1.089
C5 0.756 0.842 -0.301
N6 1.244 -0.246 -0.729
O7 0.748 1.156 1.012
C8 1.201 0.133 1.918
C9 0.095 -0.820 2.266
C10 -0.008 -2.060 1.639
C11 -1.046 -2.927 1.967
C12 -1.990 -2.560 2.918
C13 -1.893 -1.322 3.548
C14 -0.854 -0.460 3.223
H15 1.478 0.945 -4.726
H16 -0.005 0.016 -5.047
H17 -0.044 1.793 -5.081
H18 0.132 2.929 -2.998
H19 1.629 2.062 -2.615
H20 -0.972 1.829 -1.031
H21 0.350 2.896 -0.599
H22 1.118 -0.292 -1.736
H23 2.046 -0.389 1.474
H24 1.523 0.682 2.799
H25 0.717 -2.327 0.884
H26 -1.118 -3.888 1.476
H27 -2.795 -3.235 3.172
H28 -2.623 -1.035 4.292
H29 -0.774 0.501 3.715

C=C[C@H](OC#N)OC(F)(F)F

Angles: C1–C2–C3 124°, C2–C3–O4 110°, C2–C3–O7 110°, O4–C3–O7 110°, C3–O4–C5 115°, O4–C5–N6 178°, C3–O7–C8 116°, O7–C8–F9 113°, O7–C8–F10 111°, O7–C8–F11 108°, F9–C8–F10 107°, F9–C8–F11 109°, F10–C8–F11 109°

C3 [C@H]: H15, O4, O7 anticlockwise seen from C2

Positions:
C1 1.701 -1.382 -0.047
C2 1.510 -0.081 -0.234
C3 0.168 0.561 -0.308
O4 0.056 1.617 0.681
C5 0.297 1.244 1.900
N6 0.507 0.956 3.004
O7 -0.834 -0.393 -0.096
C8 -2.026 -0.148 -0.694
F9 -2.554 1.010 -0.319
F10 -1.906 -0.115 -2.022
F11 -2.843 -1.123 -0.365
H12 0.872 -2.065 0.054
H13 2.702 -1.784 0.012
H14 2.339 0.608 -0.327
H15 0.008 1.097 -1.240

CS(=O)(=O)c1ccc(-c2ccc(F)cc2)o1

Angles: C1–S2–O3 109°, C1–S2–O4 108°, C1–S2–C5 103°, O3–S2–O4 121°, O3–S2–C5 106°, O4–S2–C5 109°, S2–C5–C6 131°, S2–C5–O16 118°, C6–C5–O16 111°, C5–C6–C7 106°, C6–C7–C8 107°, C7–C8–C9 133°, C7–C8–O16 110°, C9–C8–O16 117°, C8–C9–C10 120°, C8–C9–C15 120°, C10–C9–C15 119°, C9–C10–C11 121°, C10–C11–C12 119°, C11–C12–F13 119°, C11–C12–C14 122°, F13–C12–C14 119°, C12–C14–C15 119°, C9–C15–C14 120°, C5–O16–C8 107°

Positions:
C1 2.328 -3.268 0.211
S2 1.215 -3.144 -1.152
O3 1.919 -3.480 -2.350
O4 0.007 -3.812 -0.787
C5 0.895 -1.434 -1.258
C6 1.264 -0.521 -2.193
C7 0.685 0.711 -1.774
C8 0.015 0.454 -0.612
C9 -0.784 1.278 0.286
C10 -0.765 2.670 0.165
C11 -1.535 3.463 1.002
C12 -2.318 2.845 1.961
F13 -3.064 3.607 2.774
C14 -2.358 1.472 2.111
C15 -1.586 0.687 1.265
O16 0.137 -0.862 -0.286
H17 1.846 -2.854 1.093
H18 3.245 -2.739 -0.031
H19 2.518 -4.331 0.348
H20 1.857 -0.724 -3.066
H21 0.742 1.659 -2.280
H22 -0.138 3.138 -0.580
H23 -1.531 4.540 0.925
H24 -2.986 1.033 2.872
H25 -1.610 -0.389 1.357